# Bond dissociation enthalpy by substituent, computed (gas phase, 298.15 K, ±0.5 kcal/mol)

| substituent | molecule | product | bond dissociation enthalpy (kcal/mol) |
| --- | --- | --- | --- |
| fluoro | COCNC(=O)c1cccc(F)c1 | COCN[C]=O + Fc1c[c]ccc1 | 100.7 |
| methoxy | COCNC(=O)c1cccc(OC)c1 | COCN[C]=O + COc1c[c]ccc1 | 101.4 |
| mercapto | COCNC(=O)c1cccc(S)c1 | COCN[C]=O + Sc1c[c]ccc1 | 100.9 |
| carboxy | COCNC(=O)c1cccc(C(=O)O)c1 | COCN[C]=O + O=C(O)c1c[c]ccc1 | 101.2 |
| acetamido | COCNC(=O)c1cccc(NC(C)=O)c1 | COCN[C]=O + CC(=O)Nc1c[c]ccc1 | 101.8 |
| bromo | COCNC(=O)c1cccc(Br)c1 | COCN[C]=O + Brc1c[c]ccc1 | 100.6 |
| cyclopropyl | COCNC(=O)c1cccc(C2CC2)c1 | COCN[C]=O + [c]1cccc(C2CC2)c1 | 101.3 |
| hydroxy | COCNC(=O)c1cccc(O)c1 | COCN[C]=O + Oc1c[c]ccc1 | 101.4 |

| substituent | molecule | product | bond dissociation enthalpy (kcal/mol) |
| --- | --- | --- | --- |
| tert-butyl | CC(C)(C)c1cscc1CO | CC(C)(C)c1cs[c]c1CO + [H] | 117.3 |
| cyclopropyl | OCc1cscc1C1CC1 | OCc1[c]scc1C1CC1 + [H] | 116.5 |
| acetyl | CC(=O)c1cscc1CO | CC(=O)c1cs[c]c1CO + [H] | 118.2 |
| methylsulfonyl | CS(=O)(=O)c1cscc1CO | CS(=O)(=O)c1cs[c]c1CO + [H] | 118.2 |
| methoxy | COc1cscc1CO | COc1cs[c]c1CO + [H] | 117.8 |
| methyl | Cc1cscc1CO | Cc1cs[c]c1CO + [H] | 117.5 |
| aminomethyl | NCc1cscc1CO | NCc1cs[c]c1CO + [H] | 117.8 |
| fluoro | OCc1cscc1F | OCc1[c]scc1F + [H] | 118.2 |

| substituent | molecule | product | bond dissociation enthalpy (kcal/mol) |
| --- | --- | --- | --- |
| amino | Nc1cccc(C(=O)OCS)c1 | Nc1c[c]ccc1 + O=[C]OCS | 108.6 |
| H | O=C(OCS)c1ccccc1 | O=[C]OCS + [c]1ccccc1 | 108.5 |
| formyl | O=Cc1cccc(C(=O)OCS)c1 | O=Cc1c[c]ccc1 + O=[C]OCS | 108.2 |
| benzyl | O=C(OCS)c1cccc(Cc2ccccc2)c1 | O=[C]OCS + [c]1cccc(Cc2ccccc2)c1 | 108.6 |
| methyl | Cc1cccc(C(=O)OCS)c1 | Cc1c[c]ccc1 + O=[C]OCS | 108.5 |
| trifluoromethyl | O=C(OCS)c1cccc(C(F)(F)F)c1 | O=[C]OCS + FC(F)(F)c1c[c]ccc1 | 108.3 |
| vinyl | C=Cc1cccc(C(=O)OCS)c1 | C=Cc1c[c]ccc1 + O=[C]OCS | 108.5 |
| cyano | N#Cc1cccc(C(=O)OCS)c1 | N#Cc1c[c]ccc1 + O=[C]OCS | 108.1 |